## Calculated reaction energies (gas phase, 298.15 K, machine-learned potential, ±0.7 kcal/mol)

reaction	type	reaction enthalpy (kcal/mol)
CSc1ncc(F)cn1 + chlorine (ClCl) = Fc1cnc(SCCl)nc1 + hydrogen chloride (Cl)	chlorination of a saturated carbon	-25.7
CSc1ncc(N(C)C)cn1 + nitric acid (O[N+](=O)[O-]) = CSc1ncc(N(C)C)c([N+](=O)[O-])n1 + water (O)	nitration of the aromatic ring with nitric acid	-24.3
CSc1ncc(N)cn1 + hydrogen peroxide (OO) = CS(=O)c1ncc(N)cn1 + water (O)	oxidation of the sulfur atom with hydrogen peroxide	-44.8
CSc1ncc(OC(C)=O)cn1 + chlorine (ClCl) = CC(=O)Oc1cnc(SCCl)nc1 + hydrogen chloride (Cl)	chlorination of a saturated carbon	-25.9
CSc1ncc(S(C)(=O)=O)cn1 + chlorine (ClCl) = CS(=O)(=O)c1cnc(SCCl)nc1 + hydrogen chloride (Cl)	chlorination of a saturated carbon	-25.3
CSc1ncc([N+](=O)[O-])cn1 + 3 hydrogen ([H][H]) = CSc1ncc(N)cn1 + 2 water (O)	reduction of the nitro group with hydrogen	-111.0